Reaction enthalpies from bond strengths, computed (isolated molecules, 298.15 K, bond dissociation enthalpies in kJ/mol, from a machine-learned potential, ±2 kJ/mol):

COC(=O)c1cc(F)[nH]n1 + chloromethane, CCl → fluoromethane, CF + COC(=O)c1cc(Cl)[nH]n1; broken F-C in COC(=O)c1cc(F)[nH]n1 535.6, C-Cl in chloromethane, CCl 349.7; formed F-C in fluoromethane, CF 461.5, C-Cl in COC(=O)c1cc(Cl)[nH]n1 420.5; ΔH 885.3 - 882.0 = 3.3 kJ/mol